Vibrations (calculated, isolated molecules, harmonic)

**F/C=C\c1cccs1, C6H5FS**

Frequencies (harmonic, cm-1): 67, 141, 189, 285, 429, 518, 543, 600, 672, 712, 749, 760, 792, 842, 875, 911, 918, 1031, 1069, 1100, 1222, 1239, 1286, 1372, 1419, 1475, 1558, 1711, 3194, 3210, 3228, 3244, 3254
Zero-point energy: 58.1 kcal/mol
Entropy at 298.15 K (vibrations below 60 cm^-1 counted as 60): 353.7 J/(mol K)
Rotational constants (GHz): 4.131, 1.308, 0.993

**FC/C=C\Br, C3H4BrF**

Frequencies (harmonic, cm-1): 42, 162, 280, 440, 550, 678, 706, 944, 1002, 1054, 1086, 1221, 1278, 1333, 1415, 1514, 1681, 3061, 3128, 3172, 3234
Zero-point energy: 40.0 kcal/mol
Entropy at 298.15 K (vibrations below 60 cm^-1 counted as 60): 331.5 J/(mol K)
Rotational constants (GHz): 9.684, 1.260, 1.150

**FC/C=C/C(F)(F)F, C4H4F4**

Frequencies (harmonic, cm-1): 58, 109, 147, 218, 243, 402, 405, 540, 566, 591, 720, 806, 884, 959, 989, 1053, 1128, 1173, 1182, 1279, 1298, 1322, 1348, 1430, 1505, 1750, 3051, 3096, 3188, 3219
Zero-point energy: 49.5 kcal/mol
Entropy at 298.15 K (vibrations below 60 cm^-1 counted as 60): 368.6 J/(mol K)
Rotational constants (GHz): 4.259, 0.990, 0.939

**FC/C=C\C(F)F, C4H5F3**

Frequencies (harmonic, cm-1): 30, 71, 181, 258, 303, 426, 497, 582, 742, 743, 910, 997, 1048, 1052, 1082, 1124, 1149, 1268, 1288, 1368, 1388, 1435, 1468, 1505, 1744, 3049, 3093, 3153, 3182, 3202
Zero-point energy: 54.8 kcal/mol
Entropy at 298.15 K (vibrations below 60 cm^-1 counted as 60): 356.3 J/(mol K)
Rotational constants (GHz): 4.425, 1.516, 1.428

**FC/C=C/C1CC1, C6H9F**

Frequencies (harmonic, cm-1): 53, 112, 123, 186, 344, 357, 502, 566, 780, 793, 829, 855, 920, 981, 993, 1021, 1047, 1054, 1082, 1113, 1136, 1167, 1204, 1231, 1261, 1316, 1342, 1411, 1418, 1473, 1516, 1517, 1725, 3054, 3108, 3131, 3148, 3157, 3162, 3174, 3237, 3250
Zero-point energy: 85.6 kcal/mol
Entropy at 298.15 K (vibrations below 60 cm^-1 counted as 60): 359.7 J/(mol K)
Rotational constants (GHz): 8.821, 1.062, 1.030

**FC/C=C/[C@H]1CO1, C5H7FO**

Frequencies (harmonic, cm-1): 57, 124, 142, 190, 343, 421, 440, 545, 819, 849, 862, 957, 993, 997, 1038, 1097, 1122, 1161, 1169, 1209, 1255, 1278, 1298, 1325, 1403, 1446, 1517, 1530, 1730, 3059, 3111, 3114, 3145, 3158, 3166, 3208
Zero-point energy: 70.4 kcal/mol
Entropy at 298.15 K (vibrations below 60 cm^-1 counted as 60): 355.5 J/(mol K)
Rotational constants (GHz): 11.076, 0.966, 0.944